# Reaction enthalpies from bond strengths (computed, gas phase, 298.15 K, bond dissociation enthalpies in kJ/mol, ±2 kJ/mol)

CN=CCCO + F -> OCF + CC=NC
Broken: C-C in CN=CCCO 328.6, F-H in F 570.3
Formed: C-F in OCF 487.8, C-H in CC=NC 380.5
ΔH = 898.9 - 868.3 = 30.6 kJ/mol

Cc1nn[nH]c1CN + ClCl -> Cc1nn[nH]c1C(N)Cl + Cl
Broken: C-H in Cc1nn[nH]c1CN 348.4, Cl-Cl in ClCl 242.0
Formed: C-Cl in Cc1nn[nH]c1C(N)Cl 294.7, H-Cl in Cl 431.1
ΔH = 590.4 - 725.8 = -135.4 kJ/mol